# Bond dissociation enthalpy by substituent, computed (isolated molecules, 298.15 K, ±1.8 kJ/mol)

substituent: molecule; product; bond dissociation enthalpy (kJ/mol)
benzyl: CCCC(O)CCc1ccccc1; CC[CH]C(O)CCc1ccccc1 + [H]; 414.7
isopropyl: CCCC(O)CC(C)C; CC[CH]C(O)CC(C)C + [H]; 415.6
mercapto: CCCC(O)CS; CC[CH]C(O)CS + [H]; 417.8
carbamoyl: CCCC(O)CC(N)=O; CC[CH]C(O)CC(N)=O + [H]; 418.3
methoxy: CCCC(O)COC; CC[CH]C(O)COC + [H]; 420.6